**Conformers of C#C/C=C\[C@H]1C[C@@H]1c1ccc(OC)cc1, calculated (isolated molecules, atoms numbered as in the SMILES, hydrogens last, from a machine-learned potential, ±0.1 kcal/mol)**

conformer	shape	relative energy (kcal/mol)
1	C3-C4-C5-C6 150°; C6-C7-C8-C9 -117°; C10-C11-O12-C13 0°	0.00
2	C3-C4-C5-C6 150°; C6-C7-C8-C9 -122°; C10-C11-O12-C13 180°	0.06
3	C3-C4-C5-C6 -122°; C6-C7-C8-C9 -32°; C10-C11-O12-C13 -1°	1.87
4	C3-C4-C5-C6 -35°; C6-C7-C8-C9 -150°; C10-C11-O12-C13 -179°	2.27
5	C3-C4-C5-C6 -34°; C6-C7-C8-C9 -129°; C10-C11-O12-C13 0°	2.49